## Weakest bonds of unstable molecules (computed, gas phase, 298.15 K, machine-learned potential, ±0.02 eV)

molecule: weakest bond; bond dissociation enthalpy (eV)
CS(=O)(=O)c1ccc(N[N+](=O)[O-])cc1: N-N; 1.515
COOCCCc1ccccc1: O-O; 1.671
CC(CCCl)C(=O)OO: O-O; 2.012
CC(=O)OC1CCCC(OO)C1: O-O; 1.957
COCCCO[N+](=O)[O-]: N-O; 1.800
Nc1ccc(C(=O)OO)cc1: O-O; 1.962
CC(=O)CC(C)OO: O-O; 2.023
O=C(O)CNC(=O)CN[N+](=O)[O-]: N-N; 2.115